**Geometry and vibrations of CN(C)c1nc(S(C)(=O)=O)cs1, C6H10N2O2S2 (calculated, isolated molecules, Å, at the energy minimum)**

Harmonic vibrations (cm^-1): 42, 62, 98, 111, 139, 161, 176, 202, 238, 270, 280, 313, 315, 366, 402, 467, 495, 546, 561, 595, 668, 718, 751, 778, 850, 909, 962, 977, 991, 1088, 1103, 1128, 1167, 1176, 1185, 1283, 1341, 1349, 1375, 1381, 1449, 1457, 1465, 1466, 1493, 1503, 1507, 1516, 1537, 1597, 3004, 3018, 3062, 3094, 3113, 3140, 3169, 3170, 3180, 3274
Zero-point energy: 438.0 kJ/mol
Entropy at 298.15 K (vibrations below 60 cm^-1 counted as 60): 476.1 J/(mol K)
Rotational constants (GHz): 1.506, 0.445, 0.374

22
C6H10N2O2S2
C 1.9889 0.6601 -0.8014
H -2.0760 -0.8599 2.9042
C -0.5023 -0.8647 -3.2735
O 1.3809 0.9041 -3.6388
C 0.4020 -0.0759 3.3226
H -1.3059 -1.0745 -2.5737
C 0.3723 0.0334 0.9151
H 1.4276 -0.4405 3.2961
H -2.0837 -0.7077 1.1356
N -0.2166 0.1205 -0.2482
O -0.8604 1.6717 -2.8920
H -0.1234 -0.6109 4.1090
H -2.0650 0.7467 2.1397
N -0.2546 -0.3464 2.0614
S 0.1917 0.7034 -2.8640
H 2.8362 0.9342 -1.4045
H 0.2773 -1.6194 -3.2266
H -0.8865 -0.7667 -4.2863
C 0.7074 0.4690 -1.1983
H 0.4126 0.9917 3.5653
S 2.0840 0.4157 0.8988
C -1.7067 -0.2837 2.0595